**Reaction enthalpies from bond strengths, calculated (gas phase, 298.15 K, bond dissociation enthalpies in kJ/mol, ±2 kJ/mol)**

COCNc1ccccc1 + S → CS + OCNc1ccccc1
Broken: C-O in COCNc1ccccc1 353.7, S-H in S 380.5
Formed: C-S in CS 311.1, O-H in OCNc1ccccc1 445.8
ΔH = 734.2 - 756.9 = -22.7 kJ/mol